# Conformers, calculated (gas phase, atoms numbered as in the SMILES, hydrogens last, ±0.4 kJ/mol)

## CC[C@]1(C=O)C[C@H](C)NC[C@H]1O[C@H]1CC[C@H](OC(F)(F)F)C1

{"conformer": "1", "shape": "C1-C2-C3-C4 173°; C2-C3-C4-O5 -107°; C10-C11-O12-C13 -84°; C11-O12-C13-C14 164°; C15-C16-O17-C18 149°; C2 on C3 equatorial; C4 on C3 axial; C8 on C7 equatorial; O12 on C11 equatorial", "delta_e_kj_per_mol": 0.0}
{"conformer": "2", "shape": "C1-C2-C3-C4 65°; C2-C3-C4-O5 -112°; C10-C11-O12-C13 -87°; C11-O12-C13-C14 161°; C15-C16-O17-C18 97°; C2 on C3 equatorial; C4 on C3 axial; C8 on C7 equatorial; O12 on C11 equatorial", "delta_e_kj_per_mol": 0.5}
{"conformer": "3", "shape": "C1-C2-C3-C4 -180°; C2-C3-C4-O5 -104°; C10-C11-O12-C13 -74°; C11-O12-C13-C14 175°; C15-C16-O17-C18 154°; C2 on C3 equatorial; C4 on C3 axial; C8 on C7 equatorial; O12 on C11 equatorial", "delta_e_kj_per_mol": 4.8}
{"conformer": "4", "shape": "C1-C2-C3-C4 -42°; C2-C3-C4-O5 -94°; C10-C11-O12-C13 -83°; C11-O12-C13-C14 170°; C15-C16-O17-C18 155°; C2 on C3 equatorial; C4 on C3 axial; C8 on C7 equatorial; O12 on C11 equatorial", "delta_e_kj_per_mol": 9.3}
{"conformer": "5", "shape": "C1-C2-C3-C4 -49°; C2-C3-C4-O5 -89°; C10-C11-O12-C13 -105°; C11-O12-C13-C14 70°; C15-C16-O17-C18 153°; C2 on C3 equatorial; C4 on C3 axial; C8 on C7 equatorial; O12 on C11 equatorial", "delta_e_kj_per_mol": 10.7}

## CC[C@]1(C=O)C[C@H](C)NC[C@H]1O[C@H]1CC[C@@H](OC(F)(F)F)C1

{"conformer": "1", "shape": "C1-C2-C3-C4 66°; C2-C3-C4-O5 -112°; C10-C11-O12-C13 -89°; C11-O12-C13-C14 165°; C15-C16-O17-C18 -152°; C2 on C3 equatorial; C4 on C3 axial; C8 on C7 equatorial; O12 on C11 equatorial", "delta_e_kj_per_mol": 0.0}
{"conformer": "2", "shape": "C1-C2-C3-C4 -170°; C2-C3-C4-O5 -104°; C10-C11-O12-C13 -63°; C11-O12-C13-C14 -175°; C15-C16-O17-C18 -89°; C2 on C3 equatorial; C4 on C3 axial; C8 on C7 equatorial; O12 on C11 equatorial", "delta_e_kj_per_mol": 8.3}
{"conformer": "3", "shape": "C1-C2-C3-C4 -170°; C2-C3-C4-O5 -103°; C10-C11-O12-C13 -92°; C11-O12-C13-C14 82°; C15-C16-O17-C18 -89°; C2 on C3 equatorial; C4 on C3 axial; C8 on C7 equatorial; O12 on C11 equatorial", "delta_e_kj_per_mol": 8.8}
{"conformer": "4", "shape": "C1-C2-C3-C4 -43°; C2-C3-C4-O5 -91°; C10-C11-O12-C13 -83°; C11-O12-C13-C14 173°; C15-C16-O17-C18 -89°; C2 on C3 equatorial; C4 on C3 axial; C8 on C7 equatorial; O12 on C11 equatorial", "delta_e_kj_per_mol": 9.0}
{"conformer": "5", "shape": "C1-C2-C3-C4 -175°; C2-C3-C4-O5 -106°; C10-C11-O12-C13 -81°; C11-O12-C13-C14 165°; C15-C16-O17-C18 88°; C2 on C3 equatorial; C4 on C3 axial; C8 on C7 equatorial; O12 on C11 equatorial", "delta_e_kj_per_mol": 14.0}

## CC[C@]1(C=O)C[C@H](C)NC[C@@H]1O[C@H]1CC[C@H](OC(F)(F)F)C1

{"conformer": "1", "shape": "C1-C2-C3-C4 -68°; C2-C3-C4-O5 109°; C10-C11-O12-C13 92°; C11-O12-C13-C14 159°; C15-C16-O17-C18 98°; C2 on C3 equatorial; C4 on C3 axial; C8 on C7 equatorial; O12 on C11 axial", "delta_e_kj_per_mol": 0.0}
{"conformer": "2", "shape": "C1-C2-C3-C4 67°; C2-C3-C4-O5 -110°; C10-C11-O12-C13 113°; C11-O12-C13-C14 170°; C15-C16-O17-C18 147°; C2 on C3 equatorial; C4 on C3 axial; C8 on C7 equatorial; O12 on C11 axial", "delta_e_kj_per_mol": 4.7}
{"conformer": "3", "shape": "C1-C2-C3-C4 -64°; C2-C3-C4-O5 117°; C10-C11-O12-C13 -53°; C11-O12-C13-C14 96°; C15-C16-O17-C18 98°; C2 on C3 equatorial; C4 on C3 axial; C8 on C7 equatorial; O12 on C11 axial", "delta_e_kj_per_mol": 12.5}
{"conformer": "4", "shape": "C1-C2-C3-C4 -62°; C2-C3-C4-O5 118°; C10-C11-O12-C13 69°; C11-O12-C13-C14 80°; C15-C16-O17-C18 99°", "delta_e_kj_per_mol": 19.1}
{"conformer": "5", "shape": "C1-C2-C3-C4 75°; C2-C3-C4-O5 -4°; C10-C11-O12-C13 70°; C11-O12-C13-C14 139°; C15-C16-O17-C18 100°; C2 on C3 axial; C4 on C3 equatorial; C8 on C7 axial; O12 on C11 equatorial", "delta_e_kj_per_mol": 23.2}

## CC[C@]1(C=O)CC[C@](Cl)([C@H](C)CBr)[C@@H](C(=O)C2CCC2)S1

{"conformer": "1", "shape": "C1-C2-C3-C4 62°; C2-C3-C4-O5 58°; C7-C8-C10-C11 -171°; C8-C10-C12-Br13 -158°; C8-C14-C15-O16 26°; C2 on C3 equatorial; C4 on C3 axial; Cl9 on C8 equatorial; C10 on C8 axial; C15 on C14 axial", "delta_e_kj_per_mol": 0.0}
{"conformer": "2", "shape": "C1-C2-C3-C4 -58°; C2-C3-C4-O5 -88°; C7-C8-C10-C11 39°; C8-C10-C12-Br13 -88°; C8-C14-C15-O16 64°; C2 on C3 equatorial; C4 on C3 axial; Cl9 on C8 equatorial; C10 on C8 axial; C15 on C14 axial", "delta_e_kj_per_mol": 11.4}
{"conformer": "3", "shape": "C1-C2-C3-C4 56°; C2-C3-C4-O5 -94°; C7-C8-C10-C11 174°; C8-C10-C12-Br13 -167°; C8-C14-C15-O16 98°", "delta_e_kj_per_mol": 14.3}
{"conformer": "4", "shape": "C1-C2-C3-C4 174°; C2-C3-C4-O5 -81°; C7-C8-C10-C11 55°; C8-C10-C12-Br13 -164°; C8-C14-C15-O16 61°", "delta_e_kj_per_mol": 20.1}
{"conformer": "5", "shape": "C1-C2-C3-C4 -54°; C2-C3-C4-O5 -84°; C7-C8-C10-C11 54°; C8-C10-C12-Br13 -83°; C8-C14-C15-O16 12°; C2 on C3 axial; C4 on C3 equatorial; Cl9 on C8 axial; C10 on C8 equatorial; C15 on C14 equatorial", "delta_e_kj_per_mol": 20.8}